Computed enthalpies of isomers (isolated molecules, 298.15 K):

C14H17N3O5 (±1.3 kJ/mol)

isomer: relative enthalpy (kJ/mol)
COc1cc(N)c(OCO)cc1/C=C\OCCc1conn1: 0
COc1cc(N)c(OCO)cc1/C=C/OCCc1conn1: 15

C3H8ClNSi (±0.7 kJ/mol)

[SiH3]/C=N/CCCl: 0
[SiH3]/C=N\CCCl: 10

C7H5N9 (±3 kJ/mol)

c1nnc2cc(Nc3nc[nH]n3)nnc2n1: 0
c1nc2c(/N=N/c3nn[nH]n3)cncc2[nH]1: 40

C6H9NO3 (±0.8 kJ/mol)

CCC(=O)/C=C(\O)C(N)=O: 0
CCC(=O)/C=C(/O)C(N)=O: 14

C19H29NO3S (±1.4 kJ/mol)

CC(C)(C)[C@]12CCC[C@@H](S(=O)(=O)Nc3ccccc3)[C@H]1COCC2: 0
CC(C)(C)[C@]12CCC[C@H](S(=O)(=O)Nc3ccccc3)[C@H]1COCC2: 16
CC(C)(C)[C@]12CCC[C@@H](S(=O)(=O)Nc3ccccc3)[C@@H]1COCC2: 35
CC(C)(C)[C@]12CCC[C@H](S(=O)(=O)Nc3ccccc3)[C@@H]1COCC2: 69

C11H20N2OS (±3 kJ/mol)

C1CNC[C@H](CN[C@H]2C[C@H]3CO[C@H]3S2)C1: 0
C=C[C@H]1CCCC[C@@H]2[C@H](OC)S[C@]12NN: 92